Bond dissociation enthalpy by substituent (computed, gas phase, 298.15 K, from a machine-learned potential, ±0.5 kcal/mol)

substituent,molecule,product,bond dissociation enthalpy (kcal/mol)
acetamido,CC(=O)NCCC(C)c1ccccc1,CC(=O)NCC[CH]c1ccccc1 + [CH3],76.7
cyclopropyl,CC(CCC1CC1)c1ccccc1,[CH3] + [CH](CCC1CC1)c1ccccc1,77.0
acetoxy,CC(=O)OCCC(C)c1ccccc1,CC(=O)OCC[CH]c1ccccc1 + [CH3],77.2
methyl,CCCC(C)c1ccccc1,CCC[CH]c1ccccc1 + [CH3],77.3
H,CCC(C)c1ccccc1,CC[CH]c1ccccc1 + [CH3],77.3
hydroxymethyl,CC(CCCO)c1ccccc1,[CH3] + OCCC[CH]c1ccccc1,77.3
ethyl,CCCCC(C)c1ccccc1,CCCC[CH]c1ccccc1 + [CH3],77.3
phenyl,CC(CCc1ccccc1)c1ccccc1,[CH3] + [CH](CCc1ccccc1)c1ccccc1,77.3
amino,CC(CCN)c1ccccc1,[CH3] + NCC[CH]c1ccccc1,77.4
hydroxy,CC(CCO)c1ccccc1,[CH3] + OCC[CH]c1ccccc1,77.4
tert-butyl,CC(CCC(C)(C)C)c1ccccc1,[CH3] + CC(C)(C)CC[CH]c1ccccc1,77.5
benzyl,CC(CCCc1ccccc1)c1ccccc1,[CH3] + [CH](CCCc1ccccc1)c1ccccc1,77.7
trifluoromethyl,CC(CCC(F)(F)F)c1ccccc1,[CH3] + FC(F)(F)CC[CH]c1ccccc1,78.0
carboxy,CC(CCC(=O)O)c1ccccc1,[CH3] + O=C(O)CC[CH]c1ccccc1,78.0
carbamoyl,CC(CCC(N)=O)c1ccccc1,[CH3] + NC(=O)CC[CH]c1ccccc1,78.1
formyl,CC(CCC=O)c1ccccc1,[CH3] + O=CCC[CH]c1ccccc1,78.6
methoxycarbonyl,COC(=O)CCC(C)c1ccccc1,COC(=O)CC[CH]c1ccccc1 + [CH3],78.6
nitro,CC(CC[N+](=O)[O-])c1ccccc1,[CH3] + O=[N+]([O-])CC[CH]c1ccccc1,78.8
chloro,CC(CCCl)c1ccccc1,[CH3] + ClCC[CH]c1ccccc1,78.8
dimethylamino,CC(CCN(C)C)c1ccccc1,[CH3] + CN(C)CC[CH]c1ccccc1,79.3

substituent,molecule,product,bond dissociation enthalpy (kcal/mol)
vinyl,C=CCOCCC,C=C[CH]OCCC + [H],80.2
formyl,CCCOCC=O,CCCO[CH]C=O + [H],82.6
isopropenyl,C=C(C)COCCC,C=C(C)[CH]OCCC + [H],83.0
phenyl,CCCOCc1ccccc1,CCCO[CH]c1ccccc1 + [H],83.3
acetyl,CCCOCC(C)=O,CCCO[CH]C(C)=O + [H],83.9
cyano,CCCOCC#N,CCCO[CH]C#N + [H],87.8
methoxycarbonyl,CCCOCC(=O)OC,CCCO[CH]C(=O)OC + [H],88.0
acetamido,CCCOCNC(C)=O,CCCO[CH]NC(C)=O + [H],93.1
dimethylamino,CCCOCN(C)C,CCCO[CH]N(C)C + [H],93.4
methylthio,CCCOCSC,CCCO[CH]SC + [H],93.4
nitro,CCCOC[N+](=O)[O-],CCCO[CH][N+](=O)[O-] + [H],93.7
mercapto,CCCOCS,CCCO[CH]S + [H],93.7
benzyl,CCCOCCc1ccccc1,CCCO[CH]Cc1ccccc1 + [H],95.0
amino,CCCOCN,CCCO[CH]N + [H],95.3
isopropyl,CCCOCC(C)C,CCCO[CH]C(C)C + [H],95.4
2-hydroxyethyl,CCCOCCCO,CCCO[CH]CCO + [H],95.6
trifluoromethyl,CCCOCC(F)(F)F,CCCO[CH]C(F)(F)F + [H],95.7
H,CCCOC,[CH2]OCCC + [H],96.0
methoxy,CCCOCOC,CCCO[CH]OC + [H],97.1
acetoxy,CCCOCOC(C)=O,CCCO[CH]OC(C)=O + [H],97.7

substituent,molecule,product,bond dissociation enthalpy (kcal/mol)
amino,CN(C)CC(=O)CN,CN(C)CC(=O)[CH]N + [H],75.5
dimethylamino,CN(C)CC(=O)CN(C)C,CN(C)[CH]C(=O)CN(C)C + [H],78.8
hydroxy,CN(C)CC(=O)CO,CN(C)CC(=O)[CH]O + [H],79.7
vinyl,C=CCC(=O)CN(C)C,C=C[CH]C(=O)CN(C)C + [H],80.0
acetamido,CC(=O)NCC(=O)CN(C)C,CC(=O)N[CH]C(=O)CN(C)C + [H],80.7
mercapto,CN(C)CC(=O)CS,CN(C)CC(=O)[CH]S + [H],81.0
propynyl,CC#CCC(=O)CN(C)C,CC#C[CH]C(=O)CN(C)C + [H],83.4
methoxy,COCC(=O)CN(C)C,CO[CH]C(=O)CN(C)C + [H],84.3
methylthio,CSCC(=O)CN(C)C,CS[CH]C(=O)CN(C)C + [H],86.1
cyano,CN(C)CC(=O)CC#N,CN(C)CC(=O)[CH]C#N + [H],90.1
carbamoyl,CN(C)CC(=O)CC(N)=O,CN(C)CC(=O)[CH]C(N)=O + [H],90.6
acetoxy,CC(=O)OCC(=O)CN(C)C,CC(=O)O[CH]C(=O)CN(C)C + [H],91.1
bromo,CN(C)CC(=O)CBr,CN(C)CC(=O)[CH]Br + [H],91.2
ethyl,CCCC(=O)CN(C)C,CC[CH]C(=O)CN(C)C + [H],91.3
isopropyl,CC(C)CC(=O)CN(C)C,CC(C)[CH]C(=O)CN(C)C + [H],91.4
benzyl,CN(C)CC(=O)CCc1ccccc1,CN(C)CC(=O)[CH]Cc1ccccc1 + [H],91.7
aminomethyl,CN(C)CC(=O)CCN,CN(C)CC(=O)[CH]CN + [H],92.0
carboxy,CN(C)CC(=O)CC(=O)O,CN(C)CC(=O)[CH]C(=O)O + [H],92.0
hydroxymethyl,CN(C)CC(=O)CCO,CN(C)CC(=O)[CH]CO + [H],92.6
acetyl,CC(=O)CC(=O)CN(C)C,CC(=O)[CH]C(=O)CN(C)C + [H],93.3